**Electron affinities of radicals, calculated (isolated molecules, 298.15 K, from a machine-learned potential, ±0.5 kcal/mol)**

radical: anion, electron affinity (kcal/mol)
[CH2]C(=O)NC1COOC1: [CH2-]C(=O)NC1COOC1, 43.8
CC(=O)[N]C1COOC1: CC(=O)[N-]C1COOC1, 71.8